Conformers (computed, isolated molecules, atoms numbered as in the SMILES, hydrogens last, machine-learned potential, ±0.4 kJ/mol)

C=CCB[S@@](C)=O:

conformer: shape, energy above the lowest (kJ/mol)
1: C1-C2-C3-B4 71°; C2-C3-B4-S5 85°; C3-B4-S5-C6 -133°, 0.0
2: C1-C2-C3-B4 75°; C2-C3-B4-S5 -101°; C3-B4-S5-C6 -106°, 4.9

CN1CC[C@@H](C(=O)Nc2cnc(NN)o2)C[C@@H]1/C=N/O:

1: C4-C5-C6-O7 12°; C5-C6-N8-C9 0°; C6-N8-C9-C10 -113°; N11-C12-N13-N14 151°; C12-N13-N14-H32 -7°; C1 on N2 equatorial; C6 on C5 equatorial; C18 on C17 axial, 0.0
2: C4-C5-C6-O7 67°; C5-C6-N8-C9 179°; C6-N8-C9-C10 2°; N11-C12-N13-N14 -14°; C12-N13-N14-H32 -25°; C1 on N2 equatorial; C6 on C5 equatorial; C18 on C17 axial, 7.4
3: C4-C5-C6-O7 62°; C5-C6-N8-C9 179°; C6-N8-C9-C10 0°; N11-C12-N13-N14 -15°; C12-N13-N14-H32 -27°; C1 on N2 equatorial; C6 on C5 equatorial; C18 on C17 axial, 11.5
4: C4-C5-C6-O7 58°; C5-C6-N8-C9 180°; C6-N8-C9-C10 -3°; N11-C12-N13-N14 142°; C12-N13-N14-H32 85°; C1 on N2 equatorial; C6 on C5 equatorial; C18 on C17 axial, 16.5
5: C4-C5-C6-O7 -177°; C5-C6-N8-C9 180°; C6-N8-C9-C10 1°; N11-C12-N13-N14 -142°; C12-N13-N14-H32 32°; C1 on N2 equatorial; C6 on C5 equatorial; C18 on C17 axial, 19.1

CN1CC[C@@H](C(=O)Nc2cnc(NN)o2)C[C@H]1/C=N/O:

1: C4-C5-C6-O7 89°; C5-C6-N8-C9 -10°; C6-N8-C9-C10 95°; N11-C12-N13-N14 -155°; C12-N13-N14-H32 35°; C1 on N2 equatorial; C6 on C5 equatorial; C18 on C17 equatorial, 0.0
2: C4-C5-C6-O7 52°; C5-C6-N8-C9 -177°; C6-N8-C9-C10 1°; N11-C12-N13-N14 -15°; C12-N13-N14-H32 88°; C1 on N2 axial; C6 on C5 equatorial; C18 on C17 equatorial, 7.3
3: C4-C5-C6-O7 -121°; C5-C6-N8-C9 180°; C6-N8-C9-C10 3°; N11-C12-N13-N14 -14°; C12-N13-N14-H32 89°; C1 on N2 equatorial; C6 on C5 equatorial; C18 on C17 equatorial, 11.6
4: C4-C5-C6-O7 67°; C5-C6-N8-C9 178°; C6-N8-C9-C10 1°; N11-C12-N13-N14 -15°; C12-N13-N14-H32 87°; C1 on N2 axial; C6 on C5 equatorial; C18 on C17 equatorial, 13.7
5: C4-C5-C6-O7 18°; C5-C6-N8-C9 -177°; C6-N8-C9-C10 -6°; N11-C12-N13-N14 141°; C12-N13-N14-H32 85°; C1 on N2 equatorial; C6 on C5 equatorial; C18 on C17 equatorial, 16.0